Conformers of CC[C@H](Nc1nnn[nH]1)[C@@H](N)/C=N/c1ccccn1 (calculated, isolated molecules, atoms numbered as in the SMILES, hydrogens last, machine-learned potential, ±0.4 kJ/mol):

conformer	shape	ΔE (kJ/mol)
1	C1-C2-C3-N4 -64°; C2-C3-N4-C5 114°; C3-N4-C5-N6 -142°; C2-C3-C10-N11 72°; C3-C10-N11-H29 51°; hydrogen bond N9-H···N13 1.98 Å	0.0
2	C1-C2-C3-N4 -176°; C2-C3-N4-C5 111°; C3-N4-C5-N6 -140°; C2-C3-C10-N11 70°; C3-C10-N11-H29 -171°; hydrogen bond N9-H···N13 2.01 Å	2.6
3	C1-C2-C3-N4 57°; C2-C3-N4-C5 116°; C3-N4-C5-N6 -135°; C2-C3-C10-N11 73°; C3-C10-N11-H29 177°; hydrogen bond N9-H···N19 1.90 Å	2.6
4	C1-C2-C3-N4 -58°; C2-C3-N4-C5 -44°; C3-N4-C5-N6 137°; C2-C3-C10-N11 53°; C3-C10-N11-H29 173°; hydrogen bond N9-H···N11 1.97 Å	7.3
5	C1-C2-C3-N4 -59°; C2-C3-N4-C5 -60°; C3-N4-C5-N6 117°; C2-C3-C10-N11 156°; C3-C10-N11-H29 140°; hydrogen bond N9-H···N11 2.06 Å; hydrogen bond N11-H···N13 2.20 Å	8.6